Computed positions (Å), molecules relaxed and distorted. Atoms in the order of the SMILES, hydrogens last

# C=CCC[C@H](C=O)CC

8.67 eV higher:
atom  x (Å)  y (Å)  z (Å)
C1    0.50   3.41   -0.10
C2    0.99   2.38   -0.49
C3    1.59   1.22   -0.07
C4    0.71   -0.09  -0.44
C5    -0.53  -0.21  0.10
C6    -0.48  -0.36  1.65
O7    0.50   -0.63  2.24
C8    -1.40  -1.43  -0.47
C9    -1.02  -2.58  -0.46
H10   0.13   4.32   -0.51
H11   0.68   3.55   1.20
H12   0.84   2.21   -1.59
H13   1.76   1.29   1.08
H14   2.61   0.77   -0.70
H15   1.42   -1.04  0.00
H16   0.78   -0.26  -1.53
H17   -1.05  0.60   0.25
H18   -1.57  -0.42  2.02
H19   -2.42  -1.31  0.02
H20   -1.60  -0.91  -1.56
H21   -0.73  -3.22  0.82
H22   -1.72  -3.56  -0.69
H23   0.07   -2.84  -0.91

Relaxed:
atom  x (Å)  y (Å)  z (Å)
C1    0.56   3.30   0.03
C2    1.00   2.26   -0.69
C3    1.63   1.03   -0.10
C4    0.84   -0.24  -0.42
C5    -0.56  -0.25  0.18
C6    -0.55  -0.43  1.67
O7    0.43   -0.67  2.34
C8    -1.48  -1.32  -0.43
C9    -0.95  -2.74  -0.30
H10   0.11   4.16   -0.45
H11   0.64   3.31   1.11
H12   0.90   2.28   -1.77
H13   1.72   1.14   0.98
H14   2.64   0.92   -0.50
H15   1.40   -1.10  -0.06
H16   0.76   -0.35  -1.51
H17   -1.04  0.72   0.00
H18   -1.54  -0.35  2.15
H19   -2.46  -1.25  0.05
H20   -1.64  -1.08  -1.48
H21   -0.74  -2.99  0.74
H22   -1.66  -3.46  -0.68
H23   -0.02  -2.87  -0.86

# COCC[C@H](O)[C@H](O)[N+](=O)[O-]

1.05 eV higher:
atom  x (Å)  y (Å)  z (Å)
C1    0.01   2.70   -0.34
O2    -0.56  1.52   -0.74
C3    0.56   0.73   -1.09
C4    0.11   -0.70  -1.33
C5    -0.67  -1.39  -0.21
O6    -1.79  -0.65  0.23
C7    0.12   -1.85  1.03
O8    -0.72  -2.17  2.06
N9    1.07   -0.74  1.48
O10   0.60   0.20   2.10
O11   2.24   -0.83  1.12
H12   0.43   2.74   0.61
H13   -1.08  3.36   -0.08
H14   0.39   3.33   -1.08
H15   1.32   0.81   -0.31
H16   1.01   1.12   -2.01
H17   0.99   -1.30  -1.57
H18   -0.54  -0.71  -2.20
H19   -1.06  -2.33  -0.61
H20   -1.57  0.29   0.10
H21   0.79   -2.67  0.81
H22   -1.47  -1.56  1.98

Relaxed:
atom  x (Å)  y (Å)  z (Å)
C1    -0.18  2.81   -0.30
O2    -0.56  1.52   -0.74
C3    0.56   0.73   -1.09
C4    0.11   -0.70  -1.33
C5    -0.67  -1.39  -0.21
O6    -1.79  -0.65  0.23
C7    0.12   -1.85  1.03
O8    -0.72  -2.17  2.06
N9    1.07   -0.74  1.48
O10   0.60   0.20   2.10
O11   2.24   -0.83  1.12
H12   0.43   2.74   0.61
H13   -1.08  3.36   -0.08
H14   0.39   3.33   -1.08
H15   1.32   0.81   -0.31
H16   1.01   1.12   -2.01
H17   0.99   -1.30  -1.57
H18   -0.54  -0.71  -2.20
H19   -1.06  -2.33  -0.61
H20   -1.57  0.29   0.10
H21   0.79   -2.67  0.81
H22   -1.47  -1.56  1.98

# C[C@H](N=O)c1ccc(Cl)cc1

Relaxed:
atom  x (Å)  y (Å)  z (Å)
C1    2.27   1.07   0.15
C2    0.79   1.35   0.36
N3    0.61   1.61   1.83
O4    0.25   2.74   2.07
C5    -0.11  0.20   0.00
C6    0.07   -1.06  0.59
C7    -0.76  -2.12  0.25
C8    -1.77  -1.93  -0.69
Cl9   -2.79  -3.25  -1.12
C10   -1.96  -0.69  -1.28
C11   -1.13  0.37   -0.93
H12   2.86   1.94   0.41
H13   2.59   0.23   0.78
H14   2.45   0.80   -0.89
H15   0.48   2.25   -0.18
H16   0.84   -1.21  1.32
H17   -0.63  -3.09  0.71
H18   -2.76  -0.56  -2.00
H19   -1.29  1.34   -1.38

1.79 eV higher:
atom  x (Å)  y (Å)  z (Å)
C1    2.21   1.14   0.47
C2    0.79   1.35   0.36
N3    0.61   1.61   1.83
O4    0.25   2.74   2.07
C5    -0.11  0.20   0.00
C6    0.07   -1.06  0.59
C7    -0.76  -2.12  0.25
C8    -1.77  -1.93  -0.69
Cl9   -2.79  -3.25  -1.12
C10   -1.96  -0.69  -1.28
C11   -1.13  0.37   -0.93
H12   2.86   1.94   0.41
H13   2.59   0.23   0.78
H14   2.45   0.80   -0.89
H15   0.48   2.25   -0.18
H16   0.84   -1.21  1.32
H17   -0.63  -3.09  0.71
H18   -2.76  -0.56  -2.00
H19   -1.29  1.34   -1.38

# C=C[C@H](F)S/C=C\[S@@](C)=O

Relaxed:
atom  x (Å)  y (Å)  z (Å)
C1    1.48   2.15   -2.31
C2    0.43   1.34   -2.36
C3    -0.85  1.59   -1.64
F4    -0.81  2.81   -0.99
S5    -1.29  0.27   -0.48
C6    0.16   0.23   0.49
C7    0.27   -0.44  1.64
S8    -1.09  -1.30  2.39
C9    -0.62  -2.94  1.82
O10   -0.86  -1.27  3.85
H11   1.46   3.06   -1.73
H12   2.38   1.91   -2.86
H13   0.44   0.43   -2.95
H14   -1.70  1.61   -2.33
H15   1.01   0.77   0.08
H16   1.19   -0.46  2.21
H17   -1.34  -3.63  2.24
H18   -0.66  -2.96  0.73
H19   0.38   -3.16  2.19

6.48 eV higher:
atom  x (Å)  y (Å)  z (Å)
C1    1.34   2.05   -2.36
C2    0.50   1.26   -2.40
C3    -0.89  1.60   -1.61
F4    -0.77  2.99   -0.98
S5    -1.35  0.16   -0.66
C6    0.18   0.22   0.50
C7    0.26   -0.49  1.71
S8    -1.16  -1.34  2.32
C9    -0.86  -2.83  2.02
O10   -0.82  -1.04  3.74
H11   1.39   2.91   -1.73
H12   2.44   1.80   -2.96
H13   0.64   0.34   -2.91
H14   -1.82  1.50   -2.28
H15   1.04   0.84   0.21
H16   1.30   -0.42  2.14
H17   -1.63  -3.30  2.29
H18   -0.59  -2.89  0.87
H19   0.50   -3.03  2.36

# CS[C@H](O)C(=O)Cc1ccc(Cl)cc1

0.62 eV higher:
atom  x (Å)  y (Å)  z (Å)
C1    1.17   -2.05  -0.51
S2    -0.38  -2.59  0.27
C3    -1.57  -2.04  -1.02
O4    -1.37  -2.65  -2.23
C5    -1.38  -0.55  -1.17
O6    -1.00  -0.12  -2.27
C7    -1.75  0.36   -0.06
C8    -0.50  1.05   0.54
C9    0.00   0.69   1.79
C10   1.16   1.23   2.29
C11   1.82   2.20   1.47
Cl12  3.34   2.91   2.12
C13   1.41   2.55   0.27
C14   0.16   1.93   -0.24
H15   1.95   -2.43  0.10
H16   1.24   -0.99  -0.49
H17   1.22   -2.46  -1.53
H18   -2.50  -2.28  -0.62
H19   -1.10  -2.00  -2.85
H20   -2.23  -0.15  0.74
H21   -2.42  1.12   -0.41
H22   -0.53  -0.05  2.37
H23   1.57   1.02   3.26
H24   1.93   3.25   -0.36
H25   -0.15  2.22   -1.27

Relaxed:
atom  x (Å)  y (Å)  z (Å)
C1    1.16   -2.05  -0.52
S2    -0.39  -2.59  0.24
C3    -1.56  -2.05  -1.04
O4    -1.40  -2.69  -2.26
C5    -1.41  -0.55  -1.20
O6    -0.99  -0.11  -2.25
C7    -1.73  0.36   -0.03
C8    -0.49  1.02   0.51
C9    0.00   0.68   1.77
C10   1.16   1.26   2.27
C11   1.84   2.18   1.49
Cl12  3.29   2.91   2.10
C13   1.38   2.53   0.23
C14   0.21   1.95   -0.26
H15   1.96   -2.47  0.09
H16   1.25   -0.97  -0.51
H17   1.23   -2.44  -1.53
H18   -2.54  -2.28  -0.60
H19   -1.08  -2.00  -2.86
H20   -2.23  -0.21  0.76
H21   -2.42  1.12   -0.41
H22   -0.53  -0.05  2.37
H23   1.53   1.00   3.25
H24   1.92   3.25   -0.36
H25   -0.14  2.21   -1.24

# C[Si](C)(C)CC(=O)C(=O)CCCl

Relaxed:
atom  x (Å)  y (Å)  z (Å)
C1    -1.62  -2.32  0.19
Si2   -1.56  -0.52  0.65
C3    -1.56  0.55   -0.88
C4    -2.98  -0.06  1.77
C5    0.04   -0.22  1.64
C6    1.23   -0.44  0.79
O7    1.79   -1.51  0.64
C8    1.77   0.77   0.01
O9    1.33   1.88   0.22
C10   2.87   0.50   -0.98
C11   3.00   1.60   -2.01
Cl12  1.62   1.56   -3.14
H13   -1.69  -2.95  1.07
H14   -0.73  -2.61  -0.37
H15   -2.49  -2.53  -0.44
H16   -2.51  0.45   -1.40
H17   -0.77  0.28   -1.57
H18   -1.42  1.61   -0.63
H19   -3.93  -0.25  1.27
H20   -2.94  0.99   2.05
H21   -2.97  -0.65  2.69
H22   0.02   0.81   2.00
H23   0.05   -0.93  2.46
H24   3.80   0.42   -0.41
H25   2.72   -0.47  -1.45
H26   3.00   2.58   -1.54
H27   3.90   1.47   -2.61

8.00 eV higher:
atom  x (Å)  y (Å)  z (Å)
C1    -1.53  -2.37  0.23
Si2   -1.38  -0.78  0.68
C3    -1.77  0.54   -1.00
C4    -2.96  -0.04  1.56
C5    -0.09  -0.18  1.46
C6    1.10   -0.55  0.76
O7    1.89   -1.46  0.88
C8    1.85   0.77   -0.04
O9    1.40   1.85   0.37
C10   2.86   0.50   -1.04
C11   3.04   1.62   -1.87
Cl12  1.40   1.44   -3.05
H13   -1.63  -2.91  1.12
H14   -0.75  -2.52  -0.51
H15   -2.57  -2.44  -0.40
H16   -2.52  0.35   -1.46
H17   -0.84  0.16   -1.54
H18   -1.48  1.68   -0.66
H19   -3.95  -0.20  1.40
H20   -3.03  0.91   1.86
H21   -3.03  -0.58  2.73
H22   0.16   0.79   1.95
H23   -0.07  -0.91  2.44
H24   3.58   0.36   -0.38
H25   2.67   -0.51  -1.53
H26   2.98   2.70   -1.52
H27   3.83   1.47   -2.47

# OCOCOCc1ccccc1

Relaxed:
atom  x (Å)  y (Å)  z (Å)
O1    -1.05  -3.59  0.69
C2    -1.65  -3.17  -0.50
O3    -1.08  -2.00  -1.03
C4    -1.54  -0.84  -0.41
O5    -1.13  -0.73  0.93
C6    0.29   -0.55  1.07
C7    0.77   0.74   0.47
C8    0.23   1.95   0.90
C9    0.66   3.15   0.35
C10   1.65   3.15   -0.63
C11   2.20   1.95   -1.06
C12   1.75   0.75   -0.51
H13   -1.21  -2.91  1.34
H14   -1.49  -3.96  -1.23
H15   -2.73  -3.00  -0.35
H16   -1.15  -0.01  -1.01
H17   -2.63  -0.82  -0.37
H18   0.46   -0.57  2.14
H19   0.81   -1.40  0.61
H20   -0.55  1.95   1.66
H21   0.24   4.08   0.69
H22   2.00   4.08   -1.05
H23   2.96   1.94   -1.82
H24   2.17   -0.19  -0.86

0.38 eV higher:
atom  x (Å)  y (Å)  z (Å)
O1    -1.05  -3.59  0.69
C2    -1.65  -3.17  -0.50
O3    -1.08  -2.00  -1.03
C4    -1.54  -0.84  -0.41
O5    -1.13  -0.73  0.93
C6    0.29   -0.55  1.07
C7    0.77   0.74   0.47
C8    0.23   1.95   0.90
C9    0.66   3.15   0.35
C10   1.65   3.15   -0.63
C11   2.20   1.95   -1.06
C12   1.75   0.75   -0.51
H13   -1.21  -2.91  1.34
H14   -1.49  -3.96  -1.23
H15   -2.73  -3.00  -0.35
H16   -1.15  -0.01  -1.01
H17   -2.63  -0.82  -0.37
H18   0.46   -0.57  2.14
H19   0.81   -1.40  0.61
H20   -0.55  1.95   1.66
H21   0.24   4.08   0.69
H22   2.00   4.08   -1.05
H23   2.96   1.94   -1.82
H24   2.12   -0.08  -0.82